Calculated reaction thermochemistry (gas phase, 298.15 K, machine-learned potential, ±3 kJ/mol)

| reaction | type | heat of reaction (kJ/mol) | Gibbs energy of reaction (kJ/mol) |
| --- | --- | --- | --- |
| CC(=O)CCCCOC(C)=O + water (O) → CC(=O)OCCCCC(C)(O)O | hydration of the carbonyl group | -18.5 | 33.1 |
| CC(=O)CCCCOC(C)=O + hydrogen ([H][H]) → CC(=O)OCCCCC(C)O | hydrogenation of the C=O bond | -52.0 | -12.2 |
| CC(=O)CCCCOC(C)=O + chlorine (ClCl) → CC(=O)OCCCC(Cl)C(C)=O + hydrogen chloride (Cl) | chlorination of a saturated carbon | -116.3 | -111.5 |
| CC(=O)CCCCOC(C)=O + methane (C) → ethane (CC) + CC(=O)OCCCCC=O | exchange of groups with methane | 44.0 | 36.2 |
| CC(=O)CCCCOC(C)=O + hydroxylamine (NO) → CC(=O)OCCCCC(C)=NO + water (O) | oxime formation | -41.4 | -37.2 |
| CC(=O)CCCCOC(C)=O + methane (C) → ethane (CC) + CC(=O)CCCCOC=O | exchange of groups with methane | 41.7 | 38.4 |
| CC(=O)CCCCOC(C)=O + water (O) → CC(=O)CCCCO + acetic acid (CC(=O)O) | hydrolysis of the C(=O)-O bond | 11.5 | 5.0 |
| CC(=O)CCCCOC(C)=O + hydrogen cyanide (C#N) → CC(=O)OCCCCC(C)(O)C#N | addition of hydrogen cyanide to the carbonyl group | -46.7 | 3.4 |
| CC(=O)CCCCOS(=O)(=O)O + hydrogen cyanide (C#N) → CC(O)(C#N)CCCCOS(=O)(=O)O | addition of hydrogen cyanide to the carbonyl group | -25.2 | 22.2 |
| CC(=O)CCCCOS(=O)(=O)O + methane (C) → acetone (CC(C)=O) + CCCCOS(=O)(=O)O | exchange of groups with methane | 40.7 | 20.5 |
| CC(=O)CCCCOS(=O)(=O)O + methylamine (CN) → CN=C(C)CCCCOS(=O)(=O)O + water (O) | imine formation with methylamine | -16.6 | -11.6 |
| CC(=O)CCCCOS(=O)(=O)O + chlorine (ClCl) → CC(=O)CCC(Cl)COS(=O)(=O)O + hydrogen chloride (Cl) | chlorination of a saturated carbon | -93.0 | -95.6 |
| CC(=O)CCCCOS(=O)(=O)O + chlorine (ClCl) → CC(=O)C(Cl)CCCOS(=O)(=O)O + hydrogen chloride (Cl) | chlorination of a saturated carbon | -102.4 | -100.8 |
| CC(=O)CCCCOS(=O)(=O)O + water (O) → CC(O)(O)CCCCOS(=O)(=O)O | hydration of the carbonyl group | 6.0 | 56.6 |
| CC(=O)CCCCOS(=O)(=O)O + water (O) → CC(=O)CCCCO + O=S(=O)(O)O | hydrolysis of the sulfonate or sulfate | 45.8 | 34.5 |
| CC(=O)CCCCOS(=O)(=O)O + hydroxylamine (NO) → CC(CCCCOS(=O)(=O)O)=NO + water (O) | oxime formation | -32.3 | -25.2 |
| CC(=O)CCCCO[N+](=O)[O-] + hydrogen cyanide (C#N) → CC(O)(C#N)CCCCO[N+](=O)[O-] | addition of hydrogen cyanide to the carbonyl group | -33.9 | 11.6 |
| CC(=O)CCCCO[N+](=O)[O-] + hydrogen ([H][H]) → CC(O)CCCCO[N+](=O)[O-] | hydrogenation of the C=O bond | -47.3 | -13.3 |
| CC(=O)CCCCO[N+](=O)[O-] + chlorine (ClCl) → O=C(CCl)CCCCO[N+](=O)[O-] + hydrogen chloride (Cl) | chlorination of a saturated carbon | -105.6 | -102.6 |
| CC(=O)CCCCO[N+](=O)[O-] + methane (C) → 2-butanone (CCC(C)=O) + CCCO[N+](=O)[O-] | exchange of groups with methane | 17.1 | 0.4 |
| CC(=O)CCCCO[N+](=O)[O-] + chlorine (ClCl) → CC(=O)C(Cl)CCCO[N+](=O)[O-] + hydrogen chloride (Cl) | chlorination of a saturated carbon | -116.4 | -113.4 |
| CC(=O)CCCCO[N+](=O)[O-] + hydroxylamine (NO) → CC(CCCCO[N+](=O)[O-])=NO + water (O) | oxime formation | -38.7 | -32.7 |
| CC(=O)CCCCO[N+](=O)[O-] + methane (C) → acetaldehyde (CC=O) + CCCCCO[N+](=O)[O-] | exchange of groups with methane | 47.4 | 32.8 |
| CC(=O)CCCCO[N+](=O)[O-] + methanol (CO) → COC(C)(O)CCCCO[N+](=O)[O-] | addition of methanol to the carbonyl group | -28.0 | 25.2 |
| CC(=O)CCCCP(C)(C)=O + hydroxylamine (NO) → CC(CCCCP(C)(C)=O)=NO + water (O) | oxime formation | -37.5 | -35.6 |
| CC(=O)CCCCP(C)(C)=O + chlorine (ClCl) → CC(=O)CCC(Cl)CP(C)(C)=O + hydrogen chloride (Cl) | chlorination of a saturated carbon | -129.7 | -127.5 |
| CC(=O)CCCCP(C)(C)=O + methylamine (CN) → CN=C(C)CCCCP(C)(C)=O + water (O) | imine formation with methylamine | 12.3 | 14.1 |
| CC(=O)CCCCP(C)(C)=O + hydrogen ([H][H]) → CC(O)CCCCP(C)(C)=O | hydrogenation of the C=O bond | -59.1 | -20.8 |
| CC(=O)CCCCP(C)(C)=O + methane (C) → CCCCC(C)=O + trimethylphosphine oxide (CP(C)(C)=O) | exchange of groups with methane | 17.5 | 2.5 |
| CC(=O)CCCCP(C)(C)=O + hydrogen cyanide (C#N) → CC(O)(C#N)CCCCP(C)(C)=O | addition of hydrogen cyanide to the carbonyl group | -54.7 | -4.9 |
| CC(=O)CCCCP(C)(C)=O + water (O) → CC(O)(O)CCCCP(C)(C)=O | hydration of the carbonyl group | -29.4 | 22.8 |
| CC(=O)CCCCP(C)(C)=O + methanol (CO) → COC(C)(O)CCCCP(C)(C)=O | addition of methanol to the carbonyl group | -37.9 | 19.2 |
| CC(=O)NCCCCC(=O)O + water (O) → acetic acid (CC(=O)O) + NCCCCC(=O)O | hydrolysis of the C(=O)-N bond | 28.6 | 26.7 |
| CC(=O)NCCCCC(=O)O + chlorine (ClCl) → CC(=O)NCC(Cl)CCC(=O)O + hydrogen chloride (Cl) | chlorination of a saturated carbon | -136.3 | -132.7 |
| CC(=O)NCCCCC(=O)O → CCCCNC(C)=O + carbon dioxide (O=C=O) | loss of carbon dioxide | -22.7 | -68.8 |
| CC(=O)NCCCCC(=O)O + chlorine (ClCl) → CC(=O)NC(Cl)CCCC(=O)O + hydrogen chloride (Cl) | chlorination of a saturated carbon | -126.0 | -119.2 |
| CC(=O)NCCCCC(=O)O + methanol (CO) → COC(=O)CCCCNC(C)=O + water (O) | esterification with methanol | -20.3 | -13.7 |
| CC(=O)NCCCCC(=O)O + methylamine (CN) → CNC(=O)CCCCNC(C)=O + water (O) | condensation of the acid with methylamine | -27.7 | -21.7 |
| CC(=O)NCCCCC(=O)O + methane (C) → CCCC(=O)O + CCNC(C)=O | exchange of groups with methane | 16.0 | 2.5 |
| CC(=O)NCCCCC(C)(C)C + methane (C) → ethane (CC) + CC(C)(C)CCCCNC=O | exchange of groups with methane | 40.1 | 35.5 |
| CC(=O)NCCCCC(C)(C)C + water (O) → acetic acid (CC(=O)O) + CC(C)(C)CCCCN | hydrolysis of the C(=O)-N bond | 30.2 | 20.8 |
| CC(=O)NCCCCC(C)(C)C + methane (C) → CCCC(C)(C)C + CCNC(C)=O | exchange of groups with methane | 15.7 | 0.1 |
| CC(=O)NCCCCC(C)(C)C + chlorine (ClCl) → CC(=O)NCCCCC(C)(C)CCl + hydrogen chloride (Cl) | chlorination of a saturated carbon | -117.1 | -116.4 |
| CC(=O)NCCCCC(C)(C)C + chlorine (ClCl) → CC(C)(C)CCCCNC(=O)CCl + hydrogen chloride (Cl) | chlorination of a saturated carbon | -110.8 | -108.9 |